# Computed geometry (gas phase, Å, at the energy minimum)

## COC[C@H](C=O)CO, C5H10O3

Rotational constants (GHz): 3.424, 1.222, 1.038

18
C5H10O3
H -2.259 0.108 0.448
H -0.338 -0.520 1.926
C -1.624 -0.750 0.230
H -0.283 1.629 0.692
O 0.359 -2.693 -0.010
C 0.701 -1.648 0.491
C -0.244 -0.523 0.834
O -2.262 -1.880 0.788
H 2.164 2.100 -0.991
H 1.764 -1.472 0.739
O 0.582 0.762 -0.972
H 0.553 2.819 -1.216
H -1.755 -2.643 0.495
H -1.534 -0.839 -0.854
H 1.286 1.856 -2.518
C 0.378 0.797 0.421
C 1.178 1.950 -1.442
H 1.334 0.949 0.939

## COC[C@H](C=O)CSC, C6H12O2S

Rotational constants (GHz): 1.606, 0.892, 0.645

21
C6H12O2S
C -1.853 2.697 0.497
H 2.408 -2.199 -2.228
O -1.683 -2.138 1.187
H 1.851 -0.535 0.900
H -1.855 3.762 0.279
H 0.218 -2.069 1.828
H 1.411 0.665 -0.333
H -1.253 2.527 1.388
C 2.461 -1.422 -1.472
H -2.875 2.368 0.672
H -2.313 -0.015 -0.013
C -0.608 -1.600 1.261
C -1.308 0.153 -0.396
C -0.272 -0.259 0.642
S -1.163 1.866 -0.944
H 3.212 -1.695 -0.724
H -1.189 -0.462 -1.286
H 2.759 -0.480 -1.941
O 1.182 -1.313 -0.889
C 1.140 -0.305 0.095
H -0.271 0.454 1.476

## COC[C@H](C=O)C[SiH3], C5H12O2Si

Rotational constants (GHz): 1.812, 1.457, 1.039

20
C5H12O2Si
H -2.029 -1.606 -1.002
H -0.482 1.856 2.078
O -0.710 0.103 1.004
H 1.952 0.802 1.195
Si 2.041 -0.395 0.332
H -2.091 0.793 -0.365
H 1.596 -1.588 1.068
C -1.005 0.714 -0.232
H -0.584 1.726 -0.270
H 1.509 -0.902 -1.985
H 1.488 0.826 -1.701
C -0.381 -0.155 -1.307
C -0.938 -1.555 -1.176
C 1.144 -0.132 -1.303
H -2.114 1.144 2.116
H 3.471 -0.565 -0.015
C -1.044 0.918 2.105
H -0.783 0.368 3.004
O -0.284 -2.562 -1.272
H -0.758 0.211 -2.271

## COC[C@H](C=O)P(C)C, C6H13O2P

Rotational constants (GHz): 1.857, 0.958, 0.785

22
C6H13O2P
O 1.401 -1.174 -0.136
H -2.397 1.817 0.608
O -0.519 1.611 2.262
H -2.731 -1.325 -0.486
H 2.456 0.534 0.326
H -3.283 1.422 -0.883
H 2.312 -2.960 -0.404
P -1.110 0.386 -0.930
H -2.105 -0.719 1.052
C 2.529 -1.908 -0.559
H 0.439 2.004 -0.082
C 0.038 0.773 1.587
H 1.832 0.449 -1.334
H -2.011 2.643 -0.915
C -1.830 -1.003 0.036
H 0.330 -0.197 2.022
C -2.311 1.694 -0.472
H 2.733 -1.732 -1.619
C 1.604 0.214 -0.288
H 3.415 -1.632 0.020
H -1.129 -1.834 0.063
C 0.337 0.937 0.131